**Computed enthalpies of homolysis (isolated molecules, 298.15 K, ±0.6 kcal/mol)**

CC(=O)OCC(=O)N(C)Cc1ccccc1

{"bond": "C-C", "radicals_formed": "methyl radical, [CH3] + CN(Cc1ccccc1)C(=O)CO[C]=O", "enthalpy_of_homolysis_kcal_per_mol": 96.5}
{"bond": "C-O", "radicals_formed": "acetyl radical, C[C]=O + CN(Cc1ccccc1)C(=O)C[O]", "enthalpy_of_homolysis_kcal_per_mol": 100.7}
{"bond": "C-O", "radicals_formed": "CC([O])=O + [CH2]C(=O)N(C)Cc1ccccc1", "enthalpy_of_homolysis_kcal_per_mol": 84.7}
{"bond": "C-C", "radicals_formed": "[CH2]OC(C)=O + CN([C]=O)Cc1ccccc1", "enthalpy_of_homolysis_kcal_per_mol": 83.9}
{"bond": "C-N", "radicals_formed": "CC(=O)OC[C]=O + C[N]Cc1ccccc1", "enthalpy_of_homolysis_kcal_per_mol": 93.0}
{"bond": "C-N", "radicals_formed": "CC(=O)OCC(=O)[N]Cc1ccccc1 + methyl radical, [CH3]", "enthalpy_of_homolysis_kcal_per_mol": 89.2}
{"bond": "C-N", "radicals_formed": "C[N]C(=O)COC(C)=O + benzyl radical, [CH2]c1ccccc1", "enthalpy_of_homolysis_kcal_per_mol": 78.3}
{"bond": "C-C", "radicals_formed": "[CH2]N(C)C(=O)COC(C)=O + phenyl radical, [c]1ccccc1", "enthalpy_of_homolysis_kcal_per_mol": 96.3}
{"bond": "C-H", "radicals_formed": "[CH2]C(=O)OCC(=O)N(C)Cc1ccccc1 + hydrogen atom, [H]", "enthalpy_of_homolysis_kcal_per_mol": 98.9}
{"bond": "C-H", "radicals_formed": "CC(=O)O[CH]C(=O)N(C)Cc1ccccc1 + hydrogen atom, [H]", "enthalpy_of_homolysis_kcal_per_mol": 94.7}
{"bond": "C-H", "radicals_formed": "[CH2]N(Cc1ccccc1)C(=O)COC(C)=O + hydrogen atom, [H]", "enthalpy_of_homolysis_kcal_per_mol": 93.7}
{"bond": "C-H", "radicals_formed": "CC(=O)OCC(=O)N(C)[CH]c1ccccc1 + hydrogen atom, [H]", "enthalpy_of_homolysis_kcal_per_mol": 86.0}
{"bond": "C-H", "radicals_formed": "CC(=O)OCC(=O)N(C)Cc1[c]cccc1 + hydrogen atom, [H]", "enthalpy_of_homolysis_kcal_per_mol": 113.1}
{"bond": "C-H", "radicals_formed": "CC(=O)OCC(=O)N(C)Cc1c[c]ccc1 + hydrogen atom, [H]", "enthalpy_of_homolysis_kcal_per_mol": 112.7}
{"bond": "C-H", "radicals_formed": "CC(=O)OCC(=O)N(C)Cc1cc[c]cc1 + hydrogen atom, [H]", "enthalpy_of_homolysis_kcal_per_mol": 112.9}

CC(=O)OCN(C)C(=O)CC#N

{"bond": "C-C", "radicals_formed": "methyl radical, [CH3] + CN(CO[C]=O)C(=O)CC#N", "enthalpy_of_homolysis_kcal_per_mol": 95.8}
{"bond": "C-O", "radicals_formed": "acetyl radical, C[C]=O + CN(C[O])C(=O)CC#N", "enthalpy_of_homolysis_kcal_per_mol": 101.3}
{"bond": "C-O", "radicals_formed": "CC([O])=O + [CH2]N(C)C(=O)CC#N", "enthalpy_of_homolysis_kcal_per_mol": 85.5}
{"bond": "C-N", "radicals_formed": "[CH2]OC(C)=O + C[N]C(=O)CC#N", "enthalpy_of_homolysis_kcal_per_mol": 93.9}
{"bond": "C-N", "radicals_formed": "CC(=O)OC[N]C(=O)CC#N + methyl radical, [CH3]", "enthalpy_of_homolysis_kcal_per_mol": 94.1}
{"bond": "C-N", "radicals_formed": "C[N]COC(C)=O + N#CC[C]=O", "enthalpy_of_homolysis_kcal_per_mol": 95.7}
{"bond": "C-C", "radicals_formed": "CC(=O)OCN(C)[C]=O + [CH2]C#N", "enthalpy_of_homolysis_kcal_per_mol": 79.0}
{"bond": "C-C", "radicals_formed": "[CH2]C(=O)N(C)COC(C)=O + [C]#N", "enthalpy_of_homolysis_kcal_per_mol": 116.9}
{"bond": "C-H", "radicals_formed": "[CH2]C(=O)OCN(C)C(=O)CC#N + hydrogen atom, [H]", "enthalpy_of_homolysis_kcal_per_mol": 100.8}
{"bond": "C-H", "radicals_formed": "CC(=O)O[CH]N(C)C(=O)CC#N + hydrogen atom, [H]", "enthalpy_of_homolysis_kcal_per_mol": 98.7}
{"bond": "C-H", "radicals_formed": "[CH2]N(COC(C)=O)C(=O)CC#N + hydrogen atom, [H]", "enthalpy_of_homolysis_kcal_per_mol": 97.1}
{"bond": "C-H", "radicals_formed": "CC(=O)OCN(C)C(=O)[CH]C#N + hydrogen atom, [H]", "enthalpy_of_homolysis_kcal_per_mol": 93.8}

CC(=O)OCN(C)C(=O)CC(C)C

{"bond": "C-C", "radicals_formed": "methyl radical, [CH3] + CC(C)CC(=O)N(C)CO[C]=O", "enthalpy_of_homolysis_kcal_per_mol": 94.3}
{"bond": "C-O", "radicals_formed": "acetyl radical, C[C]=O + CC(C)CC(=O)N(C)C[O]", "enthalpy_of_homolysis_kcal_per_mol": 99.5}
{"bond": "C-O", "radicals_formed": "CC([O])=O + [CH2]N(C)C(=O)CC(C)C", "enthalpy_of_homolysis_kcal_per_mol": 83.4}
{"bond": "C-N", "radicals_formed": "[CH2]OC(C)=O + C[N]C(=O)CC(C)C", "enthalpy_of_homolysis_kcal_per_mol": 92.1}
{"bond": "C-N", "radicals_formed": "CC(=O)OC[N]C(=O)CC(C)C + methyl radical, [CH3]", "enthalpy_of_homolysis_kcal_per_mol": 90.8}
{"bond": "C-N", "radicals_formed": "C[N]COC(C)=O + CC(C)C[C]=O", "enthalpy_of_homolysis_kcal_per_mol": 91.8}
{"bond": "C-C", "radicals_formed": "CC(=O)OCN(C)[C]=O + [CH2]C(C)C", "enthalpy_of_homolysis_kcal_per_mol": 87.3}
{"bond": "C-C", "radicals_formed": "[CH2]C(=O)N(C)COC(C)=O + isopropyl radical, C[CH]C", "enthalpy_of_homolysis_kcal_per_mol": 85.7}
{"bond": "C-C", "radicals_formed": "C[CH]CC(=O)N(C)COC(C)=O + methyl radical, [CH3]", "enthalpy_of_homolysis_kcal_per_mol": 88.8}
{"bond": "C-H", "radicals_formed": "[CH2]C(=O)OCN(C)C(=O)CC(C)C + hydrogen atom, [H]", "enthalpy_of_homolysis_kcal_per_mol": 98.6}
{"bond": "C-H", "radicals_formed": "CC(=O)O[CH]N(C)C(=O)CC(C)C + hydrogen atom, [H]", "enthalpy_of_homolysis_kcal_per_mol": 97.4}
{"bond": "C-H", "radicals_formed": "[CH2]N(COC(C)=O)C(=O)CC(C)C + hydrogen atom, [H]", "enthalpy_of_homolysis_kcal_per_mol": 95.0}
{"bond": "C-H", "radicals_formed": "CC(=O)OCN(C)C(=O)[CH]C(C)C + hydrogen atom, [H]", "enthalpy_of_homolysis_kcal_per_mol": 94.8}
{"bond": "C-H", "radicals_formed": "C[C](C)CC(=O)N(C)COC(C)=O + hydrogen atom, [H]", "enthalpy_of_homolysis_kcal_per_mol": 96.9}
{"bond": "C-H", "radicals_formed": "[CH2]C(C)CC(=O)N(C)COC(C)=O + hydrogen atom, [H]", "enthalpy_of_homolysis_kcal_per_mol": 101.9}